Relaxed molecules: calculated positions (Å); atoms in the order of the SMILES, hydrogens last

atom x y z
C1 -0.173 2.778 -1.460
S2 0.579 2.235 0.040
O3 1.862 2.862 0.128
O4 -0.375 2.369 1.102
C5 0.899 0.484 -0.170
C6 -0.262 -0.403 0.226
Br7 -1.665 -0.462 -1.105
S8 0.395 -2.062 0.512
C9 -0.998 -2.994 1.060
O10 1.299 -1.912 1.614
O11 0.854 -2.589 -0.735
H12 -0.304 3.851 -1.332
H13 -1.131 2.286 -1.590
H14 0.500 2.577 -2.287
H15 1.244 0.293 -1.185
H16 1.727 0.311 0.521
H17 -0.714 -0.057 1.152
H18 -1.729 -3.066 0.262
H19 -0.594 -3.975 1.301
H20 -1.409 -2.526 1.950

Bonds of each atom but hydrogen, with their lengths:
C1: S2 1.764, H12 1.089, H13 1.085, H14 1.085
S2: C1 1.764, O3 1.431, O4 1.434, C5 1.792
O3: S2 1.431
O4: S2 1.434
C5: S2 1.792, C6 1.514, H15 1.089, H16 1.092
C6: C5 1.514, Br7 1.935, S8 1.807, H17 1.087
Br7: C6 1.935
S8: C6 1.807, C9 1.763, O10 1.433, O11 1.429
C9: S8 1.763, H18 1.085, H19 1.088, H20 1.086
O10: S8 1.433
O11: S8 1.429

Double bonds: S2=O3, S2=O4, S8=O10, S8=O11

SMILES: CS(=O)(=O)C[C@@H](Br)S(C)(=O)=O

---

atom x y z
C1 -0.304 2.115 1.548
O2 0.010 1.362 0.390
C3 0.765 0.221 0.676
C4 0.762 -0.637 -0.585
C5 -0.562 -1.299 -0.798
C6 -1.701 -0.775 -1.343
C7 -2.799 -1.680 -1.315
C8 -2.474 -2.877 -0.745
S9 -0.837 -2.905 -0.245
O10 2.053 0.537 1.138
C11 2.846 1.274 0.222
H12 -0.890 1.516 2.249
H13 0.600 2.466 2.048
H14 -0.895 2.965 1.219
H15 0.314 -0.331 1.507
H16 0.995 -0.004 -1.442
H17 1.552 -1.382 -0.490
H18 -1.748 0.230 -1.734
H19 -3.780 -1.453 -1.700
H20 -3.101 -3.740 -0.599
H21 3.150 0.662 -0.630
H22 3.732 1.582 0.767
H23 2.316 2.155 -0.140

Bonds of each atom but hydrogen, with their lengths:
C1: O2 1.417, H12 1.093, H13 1.091, H14 1.086
O2: C1 1.417, C3 1.398
C3: O2 1.398, C4 1.525, O10 1.404, H15 1.095
C4: C3 1.525, C5 1.496, H16 1.091, H17 1.090
C5: C4 1.496, C6 1.367, S9 1.721
C6: C5 1.367, C7 1.423, H18 1.079
C7: C6 1.423, C8 1.365, H19 1.078
C8: C7 1.365, S9 1.712, H20 1.077
S9: C5 1.721, C8 1.712
O10: C3 1.404, C11 1.418
C11: O10 1.418, H21 1.092, H22 1.085, H23 1.090

Aromatic bonds: C5:C6, C5:S9, C6:C7, C7:C8, C8:S9

SMILES: COC(Cc1cccs1)OC

---

atom x y z
C1 2.730 -1.686 -0.795
C2 1.648 -0.915 -0.662
C3 1.197 0.028 -1.735
C4 0.815 -0.965 0.608
C5 0.813 0.363 1.315
C6 -0.284 1.086 1.547
C7 -1.655 0.678 1.105
Si8 -2.310 1.891 -0.186
C9 -1.682 -0.717 0.562
C10 -0.585 -1.441 0.330
H11 3.038 -2.360 -0.007
H12 3.332 -1.660 -1.694
H13 0.183 -0.212 -2.058
H14 1.859 -0.017 -2.596
H15 1.175 1.053 -1.363
H16 1.300 -1.698 1.261
H17 1.775 0.729 1.653
H18 -0.195 2.029 2.074
H19 -2.351 0.757 1.947
H20 -1.443 1.875 -1.379
H21 -2.335 3.255 0.383
H22 -3.684 1.509 -0.573
H23 -2.654 -1.143 0.342
H24 -0.682 -2.440 -0.078

Bonds of each atom but hydrogen, with their lengths:
C1: C2 1.335, H11 1.082, H12 1.082
C2: C1 1.335, C3 1.498, C4 1.520
C3: C2 1.498, H13 1.091, H14 1.087, H15 1.091
C4: C2 1.520, C5 1.504, C10 1.505, H16 1.095
C5: C4 1.504, C6 1.334, H17 1.083
C6: C5 1.334, C7 1.497, H18 1.084
C7: C6 1.497, Si8 1.889, C9 1.497, H19 1.095
Si8: C7 1.889, H20 1.475, H21 1.478, H22 1.478
C9: C7 1.497, C10 1.335, H23 1.084
C10: C4 1.505, C9 1.335, H24 1.083

Double bonds: C1=C2, C5=C6, C9=C10

SMILES: C=C(C)[C@H]1C=C[C@@H]([SiH3])C=C1

---

atom x y z
O1 -3.329 -4.045 -2.062
C2 -2.530 -3.447 -1.375
C3 -2.184 -2.038 -1.557
C4 -1.281 -1.446 -0.754
C5 -0.879 -0.065 -0.858
C6 0.029 0.501 -0.035
C7 0.419 1.893 -0.129
C8 1.360 2.496 0.627
B9 2.265 1.825 1.711
O10 2.544 2.535 2.835
O11 2.817 0.579 1.585
H12 -2.002 -3.957 -0.547
H13 -2.682 -1.503 -2.356
H14 -0.818 -2.037 0.031
H15 -1.339 0.533 -1.638
H16 0.465 -0.107 0.751
H17 -0.132 2.478 -0.859
H18 1.485 3.564 0.479
H19 3.132 2.057 3.425
H20 2.661 0.187 0.726

Bonds of each atom but hydrogen, with their lengths:
O1: C2 1.212
C2: O1 1.212, C3 1.462, H12 1.107
C3: C2 1.462, C4 1.346, H13 1.083
C4: C3 1.346, C5 1.442, H14 1.086
C5: C4 1.442, C6 1.350, H15 1.085
C6: C5 1.350, C7 1.449, H16 1.085
C7: C6 1.449, C8 1.349, H17 1.086
C8: C7 1.349, B9 1.563, H18 1.085
B9: C8 1.563, O10 1.358, O11 1.369
O10: B9 1.358, H19 0.960
O11: B9 1.369, H20 0.957

Double bonds: O1=C2, C3=C4, C5=C6, C7=C8

SMILES: O=C/C=C/C=C/C=C\B(O)O

---

atom x y z
C1 -2.215 -1.598 3.138
O2 -1.815 -0.223 3.088
C3 -0.917 0.056 2.132
O4 -0.483 -0.764 1.359
C5 -0.539 1.483 2.156
C6 0.356 1.981 1.300
C7 1.107 1.205 0.253
O8 2.268 0.928 0.454
C9 0.399 0.955 -1.053
C10 1.145 0.033 -2.010
C11 1.179 -1.396 -1.480
C12 0.495 0.083 -3.387
H13 -1.356 -2.231 3.340
H14 -2.937 -1.660 3.942
H15 -2.661 -1.894 2.191
H16 -1.002 2.102 2.911
H17 0.628 3.028 1.371
H18 0.255 1.943 -1.507
H19 -0.600 0.571 -0.837
H20 2.171 0.397 -2.088
H21 0.166 -1.789 -1.385
H22 1.650 -1.444 -0.501
H23 1.732 -2.040 -2.164
H24 -0.540 -0.262 -3.334
H25 0.491 1.095 -3.791
H26 1.024 -0.560 -4.089

Bonds of each atom but hydrogen, with their lengths:
C1: O2 1.433, H13 1.086, H14 1.082, H15 1.088
O2: C1 1.433, C3 1.341
C3: O2 1.341, O4 1.208, C5 1.476
O4: C3 1.208
C5: C3 1.476, C6 1.335, H16 1.081
C6: C5 1.335, C7 1.504, H17 1.084
C7: C6 1.504, O8 1.210, C9 1.506
O8: C7 1.210
C9: C7 1.506, C10 1.524, H18 1.097, H19 1.092
C10: C9 1.524, C11 1.524, C12 1.524, H20 1.091
C11: C10 1.524, H21 1.091, H22 1.087, H23 1.090
C12: C10 1.524, H24 1.092, H25 1.090, H26 1.089

Double bonds: C3=O4, C5=C6, C7=O8

SMILES: COC(=O)/C=C\C(=O)CC(C)C

---

atom x y z
C1 1.500 -0.698 -2.777
C2 1.618 -1.655 -1.622
O3 2.683 -2.090 -1.245
C4 0.323 -2.035 -0.921
C5 -0.133 -0.894 -0.044
C6 0.631 -0.523 1.064
C7 0.240 0.542 1.862
C8 -0.919 1.260 1.573
C9 -1.327 2.417 2.423
Cl10 -0.597 3.950 1.829
C11 -1.681 0.891 0.468
C12 -1.290 -0.176 -0.334
H13 2.485 -0.361 -3.084
H14 0.876 0.152 -2.501
H15 1.010 -1.204 -3.610
H16 -0.446 -2.257 -1.662
H17 0.517 -2.926 -0.327
H18 1.535 -1.071 1.292
H19 0.843 0.825 2.716
H20 -2.401 2.569 2.407
H21 -0.991 2.301 3.448
H22 -2.582 1.442 0.231
H23 -1.894 -0.456 -1.187

Bonds of each atom but hydrogen, with their lengths:
C1: C2 1.505, H13 1.085, H14 1.090, H15 1.091
C2: C1 1.505, O3 1.211, C4 1.521
O3: C2 1.211
C4: C2 1.521, C5 1.510, H16 1.091, H17 1.088
C5: C4 1.510, C6 1.396, C12 1.392
C6: C5 1.396, C7 1.387, H18 1.081
C7: C6 1.387, C8 1.394, H19 1.083
C8: C7 1.394, C9 1.493, C11 1.392
C9: C8 1.493, Cl10 1.799, H20 1.085, H21 1.085
Cl10: C9 1.799
C11: C8 1.392, C12 1.391, H22 1.082
C12: C5 1.392, C11 1.391, H23 1.082

Double bond: C2=O3
Aromatic bonds: C5:C6, C5:C12, C6:C7, C7:C8, C8:C11, C11:C12

SMILES: CC(=O)Cc1ccc(CCl)cc1